# Reaction thermochemistry, computed (gas phase, 298.15 K, machine-learned potential, ±3 kJ/mol)

reaction: type | reaction enthalpy (kJ/mol)
Cc1ccc(C=C=Cc2ccccc2[N+](=O)[O-])cc1 + water (O) → Cc1ccc(C=C=Cc2ccccc2)cc1 + nitric acid (O[N+](=O)[O-]): reverse of the nitration of the aromatic ring with nitric acid | 112.3
CCNS(=O)(=O)CC(C)O → CCNS(=O)(=O)CC(C)=O + hydrogen ([H][H]): reverse of the hydrogenation of the C=O bond | 65.4
CCc1ccc2ccc(C(=O)OCCl)nc2c1 + hydrogen chloride (Cl) → CCc1ccc2ccc(C(=O)OC)nc2c1 + chlorine (ClCl): reverse of the chlorination of a saturated carbon | 117.7
CC1NC1O + propane (CCC) → CC(C)C1NC1O + methane (C): reverse of the exchange of groups with methane | -20.5
ethane (CC) + CCPCOC → COCPC(C)C + methane (C): reverse of the exchange of groups with methane | -15.5
O=C1CC(c2ccccc2Cl)CCN1Br + hydrogen chloride (Cl) → O=C1CC(c2ccccc2)CCN1Br + chlorine (ClCl): reverse of the chlorination of the aromatic ring | 118.8